## Reaction thermochemistry, calculated (isolated molecules, 298.15 K, ±2 kJ/mol)

reaction	type	ΔH (kJ/mol)
CN(C)CNCS + chlorine, ClCl ⇌ CN(CCl)CNCS + hydrogen chloride, Cl	chlorination of a saturated carbon	-130.9
CN(C)CNCS + chlorine, ClCl ⇌ CN(C)CNC(S)Cl + hydrogen chloride, Cl	chlorination of a saturated carbon	-132.2